## Computed bond dissociation enthalpies (gas phase, 298.15 K, ±0.03 eV)

### CC(=O)Oc1cccc(C(=O)OCC(=O)O)c1

{"bond": "C-O", "radicals_formed": "C[C]=O (acetyl radical) + [O]c1cccc(C(=O)OCC(=O)O)c1", "bond_dissociation_enthalpy_ev": 3.348}
{"bond": "C-O", "radicals_formed": "CC(=O)Oc1cccc(C([O])=O)c1 + [CH2]C(=O)O", "bond_dissociation_enthalpy_ev": 3.593}
{"bond": "C-C", "radicals_formed": "[CH2]OC(=O)c1cccc(OC(C)=O)c1 + O=[C]O", "bond_dissociation_enthalpy_ev": 3.875}
{"bond": "C-H", "radicals_formed": "CC(=O)Oc1cccc(C(=O)O[CH]C(=O)O)c1 + [H] (hydrogen atom)", "bond_dissociation_enthalpy_ev": 3.997}
{"bond": "C-C", "radicals_formed": "[CH3] (methyl radical) + O=[C]Oc1cccc(C(=O)OCC(=O)O)c1", "bond_dissociation_enthalpy_ev": 4.092}
{"bond": "C-H", "radicals_formed": "[CH2]C(=O)Oc1cccc(C(=O)OCC(=O)O)c1 + [H] (hydrogen atom)", "bond_dissociation_enthalpy_ev": 4.273}
{"bond": "C-O", "radicals_formed": "CC([O])=O + O=C(O)COC(=O)c1c[c]ccc1", "bond_dissociation_enthalpy_ev": 4.337}
{"bond": "C-O", "radicals_formed": "CC(=O)Oc1cccc([C]=O)c1 + [O]CC(=O)O", "bond_dissociation_enthalpy_ev": 4.394}
{"bond": "C-O", "radicals_formed": "CC(=O)Oc1cccc(C(=O)OC[C]=O)c1 + [OH] (hydroxyl radical)", "bond_dissociation_enthalpy_ev": 4.732}
{"bond": "C-C", "radicals_formed": "CC(=O)Oc1c[c]ccc1 + O=[C]OCC(=O)O", "bond_dissociation_enthalpy_ev": 4.736}
{"bond": "O-H", "radicals_formed": "CC(=O)Oc1cccc(C(=O)OCC([O])=O)c1 + [H] (hydrogen atom)", "bond_dissociation_enthalpy_ev": 4.826}
{"bond": "C-H", "radicals_formed": "CC(=O)Oc1c[c]cc(C(=O)OCC(=O)O)c1 + [H] (hydrogen atom)", "bond_dissociation_enthalpy_ev": 4.915}
{"bond": "C-H", "radicals_formed": "CC(=O)Oc1[c]ccc(C(=O)OCC(=O)O)c1 + [H] (hydrogen atom)", "bond_dissociation_enthalpy_ev": 4.933}
{"bond": "C-H", "radicals_formed": "CC(=O)Oc1cc[c]c(C(=O)OCC(=O)O)c1 + [H] (hydrogen atom)", "bond_dissociation_enthalpy_ev": 4.962}
{"bond": "C-H", "radicals_formed": "CC(=O)Oc1[c]c(C(=O)OCC(=O)O)ccc1 + [H] (hydrogen atom)", "bond_dissociation_enthalpy_ev": 4.977}

### CC(=O)Oc1cccc(C(=O)OCC(C)(C)C)c1

{"bond": "C-O", "radicals_formed": "C[C]=O (acetyl radical) + CC(C)(C)COC(=O)c1cccc([O])c1", "bond_dissociation_enthalpy_ev": 3.335}
{"bond": "C-C", "radicals_formed": "[CH2]OC(=O)c1cccc(OC(C)=O)c1 + C[C](C)C (tert-butyl radical)", "bond_dissociation_enthalpy_ev": 3.806}
{"bond": "C-C", "radicals_formed": "C[C](C)COC(=O)c1cccc(OC(C)=O)c1 + [CH3] (methyl radical)", "bond_dissociation_enthalpy_ev": 3.809}
{"bond": "C-O", "radicals_formed": "CC(=O)Oc1cccc(C([O])=O)c1 + [CH2]C(C)(C)C", "bond_dissociation_enthalpy_ev": 3.961}
{"bond": "C-C", "radicals_formed": "[CH3] (methyl radical) + CC(C)(C)COC(=O)c1cccc(O[C]=O)c1", "bond_dissociation_enthalpy_ev": 4.046}
{"bond": "C-H", "radicals_formed": "[CH2]C(=O)Oc1cccc(C(=O)OCC(C)(C)C)c1 + [H] (hydrogen atom)", "bond_dissociation_enthalpy_ev": 4.273}
{"bond": "C-H", "radicals_formed": "CC(=O)Oc1cccc(C(=O)O[CH]C(C)(C)C)c1 + [H] (hydrogen atom)", "bond_dissociation_enthalpy_ev": 4.278}
{"bond": "C-O", "radicals_formed": "CC([O])=O + CC(C)(C)COC(=O)c1c[c]ccc1", "bond_dissociation_enthalpy_ev": 4.335}
{"bond": "C-O", "radicals_formed": "CC(=O)Oc1cccc([C]=O)c1 + CC(C)(C)C[O]", "bond_dissociation_enthalpy_ev": 4.352}
{"bond": "C-H", "radicals_formed": "[CH2]C(C)(C)COC(=O)c1cccc(OC(C)=O)c1 + [H] (hydrogen atom)", "bond_dissociation_enthalpy_ev": 4.451}
{"bond": "C-C", "radicals_formed": "CC(=O)Oc1c[c]ccc1 + CC(C)(C)CO[C]=O", "bond_dissociation_enthalpy_ev": 4.668}
{"bond": "C-H", "radicals_formed": "CC(=O)Oc1c[c]cc(C(=O)OCC(C)(C)C)c1 + [H] (hydrogen atom)", "bond_dissociation_enthalpy_ev": 4.906}
{"bond": "C-H", "radicals_formed": "CC(=O)Oc1[c]ccc(C(=O)OCC(C)(C)C)c1 + [H] (hydrogen atom)", "bond_dissociation_enthalpy_ev": 4.933}
{"bond": "C-H", "radicals_formed": "CC(=O)Oc1cc[c]c(C(=O)OCC(C)(C)C)c1 + [H] (hydrogen atom)", "bond_dissociation_enthalpy_ev": 4.954}
{"bond": "C-H", "radicals_formed": "CC(=O)Oc1[c]c(C(=O)OCC(C)(C)C)ccc1 + [H] (hydrogen atom)", "bond_dissociation_enthalpy_ev": 4.977}

### CC(=O)Oc1cccc(C(=O)OCC(C)C)c1

{"bond": "C-O", "radicals_formed": "C[C]=O (acetyl radical) + CC(C)COC(=O)c1cccc([O])c1", "bond_dissociation_enthalpy_ev": 3.334}
{"bond": "C-C", "radicals_formed": "[CH2]OC(=O)c1cccc(OC(C)=O)c1 + C[CH]C (isopropyl radical)", "bond_dissociation_enthalpy_ev": 3.836}
{"bond": "C-C", "radicals_formed": "C[CH]COC(=O)c1cccc(OC(C)=O)c1 + [CH3] (methyl radical)", "bond_dissociation_enthalpy_ev": 3.869}
{"bond": "C-O", "radicals_formed": "CC(=O)Oc1cccc(C([O])=O)c1 + [CH2]C(C)C", "bond_dissociation_enthalpy_ev": 3.930}
{"bond": "C-C", "radicals_formed": "[CH3] (methyl radical) + CC(C)COC(=O)c1cccc(O[C]=O)c1", "bond_dissociation_enthalpy_ev": 4.052}
{"bond": "C-H", "radicals_formed": "C[C](C)COC(=O)c1cccc(OC(C)=O)c1 + [H] (hydrogen atom)", "bond_dissociation_enthalpy_ev": 4.208}
{"bond": "C-H", "radicals_formed": "CC(=O)Oc1cccc(C(=O)O[CH]C(C)C)c1 + [H] (hydrogen atom)", "bond_dissociation_enthalpy_ev": 4.258}
{"bond": "C-H", "radicals_formed": "[CH2]C(=O)Oc1cccc(C(=O)OCC(C)C)c1 + [H] (hydrogen atom)", "bond_dissociation_enthalpy_ev": 4.272}
{"bond": "C-O", "radicals_formed": "CC([O])=O + CC(C)COC(=O)c1c[c]ccc1", "bond_dissociation_enthalpy_ev": 4.335}
{"bond": "C-O", "radicals_formed": "CC(=O)Oc1cccc([C]=O)c1 + CC(C)C[O]", "bond_dissociation_enthalpy_ev": 4.367}
{"bond": "C-H", "radicals_formed": "[CH2]C(C)COC(=O)c1cccc(OC(C)=O)c1 + [H] (hydrogen atom)", "bond_dissociation_enthalpy_ev": 4.424}
{"bond": "C-C", "radicals_formed": "CC(=O)Oc1c[c]ccc1 + CC(C)CO[C]=O", "bond_dissociation_enthalpy_ev": 4.661}
{"bond": "C-H", "radicals_formed": "CC(=O)Oc1c[c]cc(C(=O)OCC(C)C)c1 + [H] (hydrogen atom)", "bond_dissociation_enthalpy_ev": 4.905}
{"bond": "C-H", "radicals_formed": "CC(=O)Oc1[c]ccc(C(=O)OCC(C)C)c1 + [H] (hydrogen atom)", "bond_dissociation_enthalpy_ev": 4.933}
{"bond": "C-H", "radicals_formed": "CC(=O)Oc1[c]c(C(=O)OCC(C)C)ccc1 + [H] (hydrogen atom)", "bond_dissociation_enthalpy_ev": 4.958}
{"bond": "C-H", "radicals_formed": "CC(=O)Oc1cc[c]c(C(=O)OCC(C)C)c1 + [H] (hydrogen atom)", "bond_dissociation_enthalpy_ev": 4.958}

### CC(=O)Oc1cccc(C(=O)OCC(N)=O)c1

{"bond": "C-O", "radicals_formed": "C[C]=O (acetyl radical) + NC(=O)COC(=O)c1cccc([O])c1", "bond_dissociation_enthalpy_ev": 3.384}
{"bond": "C-O", "radicals_formed": "CC(=O)Oc1cccc(C([O])=O)c1 + [CH2]C(N)=O", "bond_dissociation_enthalpy_ev": 3.708}
{"bond": "C-C", "radicals_formed": "[CH2]OC(=O)c1cccc(OC(C)=O)c1 + N[C]=O", "bond_dissociation_enthalpy_ev": 3.731}
{"bond": "C-H", "radicals_formed": "CC(=O)Oc1cccc(C(=O)O[CH]C(N)=O)c1 + [H] (hydrogen atom)", "bond_dissociation_enthalpy_ev": 4.029}
{"bond": "C-C", "radicals_formed": "[CH3] (methyl radical) + NC(=O)COC(=O)c1cccc(O[C]=O)c1", "bond_dissociation_enthalpy_ev": 4.103}
{"bond": "C-H", "radicals_formed": "[CH2]C(=O)Oc1cccc(C(=O)OCC(N)=O)c1 + [H] (hydrogen atom)", "bond_dissociation_enthalpy_ev": 4.270}
{"bond": "C-O", "radicals_formed": "CC(=O)Oc1cccc([C]=O)c1 + NC(=O)C[O]", "bond_dissociation_enthalpy_ev": 4.292}
{"bond": "C-N", "radicals_formed": "CC(=O)Oc1cccc(C(=O)OC[C]=O)c1 + [NH2] (amino radical)", "bond_dissociation_enthalpy_ev": 4.362}
{"bond": "C-O", "radicals_formed": "CC([O])=O + NC(=O)COC(=O)c1c[c]ccc1", "bond_dissociation_enthalpy_ev": 4.372}
{"bond": "C-C", "radicals_formed": "CC(=O)Oc1c[c]ccc1 + NC(=O)CO[C]=O", "bond_dissociation_enthalpy_ev": 4.714}
{"bond": "C-H", "radicals_formed": "CC(=O)Oc1[c]c(C(=O)OCC(N)=O)ccc1 + [H] (hydrogen atom)", "bond_dissociation_enthalpy_ev": 4.872}
{"bond": "C-H", "radicals_formed": "CC(=O)Oc1c[c]cc(C(=O)OCC(N)=O)c1 + [H] (hydrogen atom)", "bond_dissociation_enthalpy_ev": 4.920}
{"bond": "N-H", "radicals_formed": "CC(=O)Oc1cccc(C(=O)OCC([NH])=O)c1 + [H] (hydrogen atom)", "bond_dissociation_enthalpy_ev": 4.932}
{"bond": "C-H", "radicals_formed": "CC(=O)Oc1cc[c]c(C(=O)OCC(N)=O)c1 + [H] (hydrogen atom)", "bond_dissociation_enthalpy_ev": 4.955}
{"bond": "C-H", "radicals_formed": "CC(=O)Oc1[c]ccc(C(=O)OCC(N)=O)c1 + [H] (hydrogen atom)", "bond_dissociation_enthalpy_ev": 4.974}

### CC(=O)Oc1cccc(C(=O)OCC=O)c1

{"bond": "C-O", "radicals_formed": "C[C]=O (acetyl radical) + [O]c1cccc(C(=O)OCC=O)c1", "bond_dissociation_enthalpy_ev": 3.347}
{"bond": "C-O", "radicals_formed": "CC(=O)Oc1cccc(C([O])=O)c1 + [CH2]C=O", "bond_dissociation_enthalpy_ev": 3.470}
{"bond": "C-C", "radicals_formed": "[CH2]OC(=O)c1cccc(OC(C)=O)c1 + [CH]=O (formyl radical)", "bond_dissociation_enthalpy_ev": 3.490}
{"bond": "C-H", "radicals_formed": "CC(=O)Oc1cccc(C(=O)O[CH]C=O)c1 + [H] (hydrogen atom)", "bond_dissociation_enthalpy_ev": 3.821}
{"bond": "C-H", "radicals_formed": "CC(=O)Oc1cccc(C(=O)OC[C]=O)c1 + [H] (hydrogen atom)", "bond_dissociation_enthalpy_ev": 3.879}
{"bond": "C-C", "radicals_formed": "[CH3] (methyl radical) + O=[C]Oc1cccc(C(=O)OCC=O)c1", "bond_dissociation_enthalpy_ev": 4.057}
{"bond": "C-H", "radicals_formed": "[CH2]C(=O)Oc1cccc(C(=O)OCC=O)c1 + [H] (hydrogen atom)", "bond_dissociation_enthalpy_ev": 4.272}
{"bond": "C-O", "radicals_formed": "CC([O])=O + O=CCOC(=O)c1c[c]ccc1", "bond_dissociation_enthalpy_ev": 4.336}
{"bond": "C-O", "radicals_formed": "CC(=O)Oc1cccc([C]=O)c1 + [O]CC=O", "bond_dissociation_enthalpy_ev": 4.348}
{"bond": "C-C", "radicals_formed": "CC(=O)Oc1c[c]ccc1 + O=[C]OCC=O", "bond_dissociation_enthalpy_ev": 4.736}
{"bond": "C-H", "radicals_formed": "CC(=O)Oc1c[c]cc(C(=O)OCC=O)c1 + [H] (hydrogen atom)", "bond_dissociation_enthalpy_ev": 4.912}
{"bond": "C-H", "radicals_formed": "CC(=O)Oc1[c]ccc(C(=O)OCC=O)c1 + [H] (hydrogen atom)", "bond_dissociation_enthalpy_ev": 4.933}
{"bond": "C-H", "radicals_formed": "CC(=O)Oc1cc[c]c(C(=O)OCC=O)c1 + [H] (hydrogen atom)", "bond_dissociation_enthalpy_ev": 4.962}
{"bond": "C-H", "radicals_formed": "CC(=O)Oc1[c]c(C(=O)OCC=O)ccc1 + [H] (hydrogen atom)", "bond_dissociation_enthalpy_ev": 4.967}

### CC(=O)Oc1cccc(C(=O)OCCO)c1

{"bond": "C-O", "radicals_formed": "C[C]=O (acetyl radical) + [O]c1cccc(C(=O)OCCO)c1", "bond_dissociation_enthalpy_ev": 3.358}
{"bond": "C-C", "radicals_formed": "[CH2]OC(=O)c1cccc(OC(C)=O)c1 + [CH2]O", "bond_dissociation_enthalpy_ev": 3.781}
{"bond": "C-O", "radicals_formed": "CC(=O)Oc1cccc(C([O])=O)c1 + [CH2]CO", "bond_dissociation_enthalpy_ev": 3.935}
{"bond": "C-H", "radicals_formed": "CC(=O)Oc1cccc(C(=O)OC[CH]O)c1 + [H] (hydrogen atom)", "bond_dissociation_enthalpy_ev": 3.956}
{"bond": "C-C", "radicals_formed": "[CH3] (methyl radical) + O=[C]Oc1cccc(C(=O)OCCO)c1", "bond_dissociation_enthalpy_ev": 4.064}
{"bond": "C-O", "radicals_formed": "[CH2]COC(=O)c1cccc(OC(C)=O)c1 + [OH] (hydroxyl radical)", "bond_dissociation_enthalpy_ev": 4.157}
{"bond": "C-H", "radicals_formed": "[CH2]C(=O)Oc1cccc(C(=O)OCCO)c1 + [H] (hydrogen atom)", "bond_dissociation_enthalpy_ev": 4.273}
{"bond": "C-H", "radicals_formed": "CC(=O)Oc1cccc(C(=O)O[CH]CO)c1 + [H] (hydrogen atom)", "bond_dissociation_enthalpy_ev": 4.292}
{"bond": "C-O", "radicals_formed": "CC([O])=O + O=C(OCCO)c1c[c]ccc1", "bond_dissociation_enthalpy_ev": 4.337}
{"bond": "C-O", "radicals_formed": "CC(=O)Oc1cccc([C]=O)c1 + [O]CCO", "bond_dissociation_enthalpy_ev": 4.361}
{"bond": "O-H", "radicals_formed": "CC(=O)Oc1cccc(C(=O)OCC[O])c1 + [H] (hydrogen atom)", "bond_dissociation_enthalpy_ev": 4.632}
{"bond": "C-C", "radicals_formed": "CC(=O)Oc1c[c]ccc1 + O=[C]OCCO", "bond_dissociation_enthalpy_ev": 4.680}
{"bond": "C-H", "radicals_formed": "CC(=O)Oc1c[c]cc(C(=O)OCCO)c1 + [H] (hydrogen atom)", "bond_dissociation_enthalpy_ev": 4.912}
{"bond": "C-H", "radicals_formed": "CC(=O)Oc1[c]ccc(C(=O)OCCO)c1 + [H] (hydrogen atom)", "bond_dissociation_enthalpy_ev": 4.933}
{"bond": "C-H", "radicals_formed": "CC(=O)Oc1cc[c]c(C(=O)OCCO)c1 + [H] (hydrogen atom)", "bond_dissociation_enthalpy_ev": 4.955}
{"bond": "C-H", "radicals_formed": "CC(=O)Oc1[c]c(C(=O)OCCO)ccc1 + [H] (hydrogen atom)", "bond_dissociation_enthalpy_ev": 4.973}

### CC(=O)Oc1cccc(C(=O)OCN(C)C)c1

{"bond": "C-O", "radicals_formed": "C[C]=O (acetyl radical) + CN(C)COC(=O)c1cccc([O])c1", "bond_dissociation_enthalpy_ev": 3.334}
{"bond": "C-N", "radicals_formed": "C[N]COC(=O)c1cccc(OC(C)=O)c1 + [CH3] (methyl radical)", "bond_dissociation_enthalpy_ev": 3.559}
{"bond": "C-N", "radicals_formed": "[CH2]OC(=O)c1cccc(OC(C)=O)c1 + C[N]C", "bond_dissociation_enthalpy_ev": 3.635}
{"bond": "C-O", "radicals_formed": "CC(=O)Oc1cccc(C([O])=O)c1 + [CH2]N(C)C", "bond_dissociation_enthalpy_ev": 3.733}
{"bond": "C-C", "radicals_formed": "[CH3] (methyl radical) + CN(C)COC(=O)c1cccc(O[C]=O)c1", "bond_dissociation_enthalpy_ev": 4.059}
{"bond": "C-H", "radicals_formed": "[CH2]N(C)COC(=O)c1cccc(OC(C)=O)c1 + [H] (hydrogen atom)", "bond_dissociation_enthalpy_ev": 4.072}
{"bond": "C-H", "radicals_formed": "CC(=O)Oc1cccc(C(=O)O[CH]N(C)C)c1 + [H] (hydrogen atom)", "bond_dissociation_enthalpy_ev": 4.164}
{"bond": "C-H", "radicals_formed": "[CH2]C(=O)Oc1cccc(C(=O)OCN(C)C)c1 + [H] (hydrogen atom)", "bond_dissociation_enthalpy_ev": 4.270}
{"bond": "C-O", "radicals_formed": "CC([O])=O + CN(C)COC(=O)c1c[c]ccc1", "bond_dissociation_enthalpy_ev": 4.334}
{"bond": "C-O", "radicals_formed": "CC(=O)Oc1cccc([C]=O)c1 + CN(C)C[O]", "bond_dissociation_enthalpy_ev": 4.367}
{"bond": "C-C", "radicals_formed": "CC(=O)Oc1c[c]ccc1 + CN(C)CO[C]=O", "bond_dissociation_enthalpy_ev": 4.593}
{"bond": "C-H", "radicals_formed": "CC(=O)Oc1c[c]cc(C(=O)OCN(C)C)c1 + [H] (hydrogen atom)", "bond_dissociation_enthalpy_ev": 4.905}
{"bond": "C-H", "radicals_formed": "CC(=O)Oc1[c]ccc(C(=O)OCN(C)C)c1 + [H] (hydrogen atom)", "bond_dissociation_enthalpy_ev": 4.935}
{"bond": "C-H", "radicals_formed": "CC(=O)Oc1cc[c]c(C(=O)OCN(C)C)c1 + [H] (hydrogen atom)", "bond_dissociation_enthalpy_ev": 4.959}
{"bond": "C-H", "radicals_formed": "CC(=O)Oc1[c]c(C(=O)OCN(C)C)ccc1 + [H] (hydrogen atom)", "bond_dissociation_enthalpy_ev": 4.966}

### CC(=O)Oc1cccc(C(=O)OCN)c1

{"bond": "C-O", "radicals_formed": "C[C]=O (acetyl radical) + NCOC(=O)c1cccc([O])c1", "bond_dissociation_enthalpy_ev": 3.364}
{"bond": "C-O", "radicals_formed": "CC(=O)Oc1cccc(C([O])=O)c1 + [CH2]N", "bond_dissociation_enthalpy_ev": 3.863}
{"bond": "C-N", "radicals_formed": "[CH2]OC(=O)c1cccc(OC(C)=O)c1 + [NH2] (amino radical)", "bond_dissociation_enthalpy_ev": 3.989}
{"bond": "C-C", "radicals_formed": "[CH3] (methyl radical) + NCOC(=O)c1cccc(O[C]=O)c1", "bond_dissociation_enthalpy_ev": 4.115}
{"bond": "C-H", "radicals_formed": "CC(=O)Oc1cccc(C(=O)O[CH]N)c1 + [H] (hydrogen atom)", "bond_dissociation_enthalpy_ev": 4.263}
{"bond": "C-H", "radicals_formed": "[CH2]C(=O)Oc1cccc(C(=O)OCN)c1 + [H] (hydrogen atom)", "bond_dissociation_enthalpy_ev": 4.273}
{"bond": "C-O", "radicals_formed": "CC([O])=O + NCOC(=O)c1c[c]ccc1", "bond_dissociation_enthalpy_ev": 4.336}
{"bond": "C-O", "radicals_formed": "CC(=O)Oc1cccc([C]=O)c1 + NC[O]", "bond_dissociation_enthalpy_ev": 4.398}
{"bond": "N-H", "radicals_formed": "CC(=O)Oc1cccc(C(=O)OC[NH])c1 + [H] (hydrogen atom)", "bond_dissociation_enthalpy_ev": 4.565}
{"bond": "C-C", "radicals_formed": "CC(=O)Oc1c[c]ccc1 + NCO[C]=O", "bond_dissociation_enthalpy_ev": 4.677}
{"bond": "C-H", "radicals_formed": "CC(=O)Oc1c[c]cc(C(=O)OCN)c1 + [H] (hydrogen atom)", "bond_dissociation_enthalpy_ev": 4.908}
{"bond": "C-H", "radicals_formed": "CC(=O)Oc1[c]ccc(C(=O)OCN)c1 + [H] (hydrogen atom)", "bond_dissociation_enthalpy_ev": 4.936}
{"bond": "C-H", "radicals_formed": "CC(=O)Oc1cc[c]c(C(=O)OCN)c1 + [H] (hydrogen atom)", "bond_dissociation_enthalpy_ev": 4.961}
{"bond": "C-H", "radicals_formed": "CC(=O)Oc1[c]c(C(=O)OCN)ccc1 + [H] (hydrogen atom)", "bond_dissociation_enthalpy_ev": 5.031}